Geometry, calculated (gas phase, Å, at the energy minimum)

C=C(C)[C@H](CO)CC(C)(C)C, C10H20O

31
C10H20O
C -1.6759 -2.1325 -0.0828
C -1.2402 -1.0526 0.5753
C -2.2009 -0.0911 1.2143
C 0.2389 -0.8256 0.7800
C 0.5938 -1.1361 2.2385
O 0.2622 -2.4577 2.6151
C 0.7501 0.5778 0.4382
C 0.7696 1.0058 -1.0413
C -0.6298 1.3244 -1.5668
C 1.4001 -0.0774 -1.9140
C 1.6182 2.2740 -1.1361
H -2.7327 -2.3348 -0.1972
H -0.9817 -2.8285 -0.5353
H -3.2279 -0.4180 1.0668
H -2.0202 -0.0073 2.2874
H -2.0973 0.9089 0.7944
H 0.7756 -1.5581 0.1735
H 1.6704 -1.0403 2.3726
H 0.1108 -0.4099 2.9024
H -0.5984 -2.6600 2.2352
H 1.7817 0.6314 0.8017
H 0.1917 1.3244 1.0120
H -0.5691 1.6573 -2.6043
H -1.0888 2.1278 -0.9879
H -1.2834 0.4543 -1.5323
H 1.5365 0.2925 -2.9311
H 0.7705 -0.9656 -1.9662
H 2.3782 -0.3728 -1.5293
H 1.6240 2.6580 -2.1571
H 2.6500 2.0761 -0.8420
H 1.2242 3.0553 -0.4837

Rotational constants (GHz): 1.552, 0.695, 0.615

C=C(C)[C@H](CO)CC(C)C, C9H18O

28
C9H18O
C -1.6260 -2.0131 -0.0161
C -0.8106 -1.1713 0.6274
C -1.2018 -0.5537 1.9399
C 0.5613 -0.8568 0.0795
C 1.6313 -1.5565 0.9174
O 1.4878 -2.9635 0.9233
C 0.8512 0.6436 0.0164
C -0.1601 1.4646 -0.7825
C 0.1823 2.9461 -0.6851
C -0.2193 1.0262 -2.2409
H -2.5994 -2.2699 0.3802
H -1.3391 -2.4536 -0.9618
H -2.1822 -0.9040 2.2548
H -1.2337 0.5340 1.8690
H -0.4831 -0.7994 2.7231
H 0.6248 -1.2796 -0.9256
H 2.6140 -1.3495 0.4952
H 1.6201 -1.1609 1.9395
H 0.5507 -3.1567 1.0239
H 0.9119 1.0429 1.0335
H 1.8421 0.7856 -0.4269
H -1.1510 1.3109 -0.3439
H -0.5487 3.5548 -1.2172
H 0.2108 3.2792 0.3527
H 1.1623 3.1398 -1.1256
H -0.5539 -0.0052 -2.3414
H 0.7664 1.1110 -2.7040
H -0.9082 1.6551 -2.8046

Rotational constants (GHz): 1.798, 0.783, 0.720

C=C(C)[C@H](CO)CCOC, C8H16O2

26
C8H16O2
C 1.5119 2.3988 0.0103
C 1.1806 1.3756 -0.7847
C 1.7079 1.2800 -2.1872
C 0.2298 0.2763 -0.3703
C -1.1665 0.6011 -0.9135
O -1.7407 1.7359 -0.2903
C 0.2062 0.0218 1.1355
C -0.6853 -1.1337 1.5358
O -0.3092 -2.2851 0.8083
C -1.1029 -3.3945 1.1545
H 1.1657 2.4716 1.0310
H 2.1698 3.1811 -0.3437
H 0.8952 1.2014 -2.9107
H 2.3143 2.1453 -2.4451
H 2.3177 0.3820 -2.2985
H 0.5466 -0.6461 -0.8643
H -1.8454 -0.2271 -0.7218
H -1.1173 0.7398 -1.9976
H -1.0996 2.4502 -0.3591
H -0.1530 0.9067 1.6621
H 1.2237 -0.1748 1.4759
H -1.7394 -0.9000 1.3434
H -0.5860 -1.3249 2.6109
H -1.0057 -3.6336 2.2181
H -0.7590 -4.2398 0.5655
H -2.1592 -3.2081 0.9354

Rotational constants (GHz): 2.033, 0.701, 0.652

C=C(C)[C@H](CO)C[Si](C)(C)C, C9H20OSi

31
C9H20OSi
C -1.0134 -2.1923 -1.1065
C 0.1015 -1.4812 -0.9069
C 1.3274 -2.1061 -0.3048
C 0.1859 -0.0370 -1.3431
C 1.0719 0.0725 -2.5857
O 0.5917 -0.6951 -3.6724
C 0.6949 0.9077 -0.2456
Si -0.3912 1.0760 1.2845
C -0.2741 -0.4159 2.4062
C -2.1661 1.3061 0.7459
C 0.1852 2.5814 2.2313
H -1.0728 -3.2359 -0.8267
H -1.8945 -1.7406 -1.5434
H 1.1621 -3.1614 -0.0989
H 1.5995 -1.6156 0.6300
H 2.1850 -2.0180 -0.9737
H -0.8174 0.2756 -1.6454
H 1.0889 1.1079 -2.9235
H 2.0998 -0.2104 -2.3313
H 0.3083 -1.5453 -3.3224
H 1.7112 0.6293 0.0522
H 0.7813 1.9127 -0.6746
H -0.8997 -0.2674 3.2884
H -0.6115 -1.3236 1.9056
H 0.7482 -0.5768 2.7528
H -2.5462 0.4110 0.2510
H -2.8074 1.5075 1.6057
H -2.2673 2.1425 0.0522
H -0.4261 2.7391 3.1212
H 0.1242 3.4837 1.6209
H 1.2207 2.4693 2.5570

Rotational constants (GHz): 1.368, 0.563, 0.512

C=C(C)[C@H](CO)Cc1ccco1, C10H14O2

26
C10H14O2
C -0.4966 1.4322 -1.7965
C -0.3251 1.1993 -0.4918
C 0.6385 2.0057 0.3302
C -1.1429 0.1432 0.2112
C -2.2376 0.7969 1.0535
O -3.1279 1.5702 0.2757
C -0.2960 -0.7814 1.0948
C 0.7769 -1.4764 0.3409
C 2.1308 -1.4835 0.4312
C 2.6049 -2.3435 -0.6132
C 1.5010 -2.7904 -1.2554
O 0.3754 -2.2745 -0.6893
H 0.0586 2.2090 -2.3053
H -1.1808 0.8359 -2.3851
H 1.0620 2.8171 -0.2577
H 0.1537 2.4358 1.2081
H 1.4586 1.3806 0.6851
H -1.6367 -0.4645 -0.5494
H -1.7847 1.4036 1.8464
H -2.8386 0.0242 1.5317
H -2.5973 2.0807 -0.3436
H -0.9557 -1.5177 1.5599
H 0.1703 -0.2158 1.9026
H 2.7181 -0.9451 1.1543
H 3.6239 -2.5924 -0.8490
H 1.3472 -3.4492 -2.0893

Rotational constants (GHz): 1.737, 0.558, 0.527